Geometry of CC[C@H]1CC[C@H]2CN(Cc3nnc(CO)[nH]3)CN[C@@H]2CC1, C15H27N5O (calculated, isolated molecules, Å, at the energy minimum):

Rotational constants (GHz): 0.837, 0.108, 0.106

48
CC[C@H]1CC[C@H]2CN(Cc3nnc(CO)[nH]3)CN[C@@H]2CC1
C 2.59 -4.30 -2.03
C 1.55 -3.99 -3.10
C 0.64 -2.80 -2.80
C -0.11 -2.96 -1.46
C 0.49 -2.27 -0.23
C 0.09 -0.80 -0.10
C 0.30 -0.30 1.32
N -0.15 1.07 1.46
C 0.03 1.55 2.83
C -0.74 2.80 3.05
N -0.38 3.83 3.78
N -1.42 4.74 3.74
C -2.35 4.24 2.98
C -3.66 4.88 2.66
O -4.76 4.09 3.09
N -1.97 3.01 2.52
C 0.58 1.93 0.52
N 0.41 1.53 -0.85
C 0.81 0.14 -1.07
C 0.65 -0.22 -2.54
C 1.41 -1.48 -2.95
H 3.25 -3.45 -1.85
H 3.21 -5.14 -2.33
H 2.12 -4.56 -1.08
H 0.92 -4.88 -3.23
H 2.05 -3.82 -4.05
H -0.13 -2.79 -3.58
H -0.20 -4.03 -1.26
H -1.13 -2.59 -1.57
H 0.14 -2.79 0.66
H 1.58 -2.35 -0.23
H -0.99 -0.73 -0.32
H 1.37 -0.40 1.58
H -0.26 -0.93 2.02
H 1.08 1.74 3.08
H -0.33 0.77 3.50
H -3.78 5.00 1.59
H -3.65 5.87 3.13
H -4.72 4.03 4.04
H -2.47 2.38 1.92
H 0.23 2.96 0.65
H 1.65 1.90 0.75
H -0.56 1.65 -1.12
H 1.88 0.09 -0.83
H -0.41 -0.31 -2.79
H 1.04 0.63 -3.11
H 2.34 -1.53 -2.38
H 1.71 -1.40 -3.99